Computed effects of one substituent (gas phase, 298.15 K, ±0.02 eV):

Deprotonation enthalpy

{"substituent": "methoxycarbonyl", "molecule": "COC(=O)CNc1cccc(C)c1", "product": "COC(=O)C[N-]c1cccc(C)c1", "deprotonation_enthalpy_ev": 15.673}
{"substituent": "methylsulfonyl", "molecule": "Cc1cccc(NCS(C)(=O)=O)c1", "product": "Cc1cccc([N-]CS(C)(=O)=O)c1", "deprotonation_enthalpy_ev": 15.134}
{"substituent": "fluoro", "molecule": "Cc1cccc(NCF)c1", "product": "Cc1cccc([N-]CF)c1", "deprotonation_enthalpy_ev": 15.527}
{"substituent": "isopropyl", "molecule": "Cc1cccc(NCC(C)C)c1", "product": "Cc1cccc([N-]CC(C)C)c1", "deprotonation_enthalpy_ev": 15.725}
{"substituent": "aminomethyl", "molecule": "Cc1cccc(NCCN)c1", "product": "Cc1cccc([N-]CCN)c1", "deprotonation_enthalpy_ev": 15.655}
{"substituent": "acetoxy", "molecule": "CC(=O)OCNc1cccc(C)c1", "product": "CC(=O)OC[N-]c1cccc(C)c1", "deprotonation_enthalpy_ev": 15.527}
{"substituent": "trifluoromethyl", "molecule": "Cc1cccc(NCC(F)(F)F)c1", "product": "Cc1cccc([N-]CC(F)(F)F)c1", "deprotonation_enthalpy_ev": 15.309}
{"substituent": "methylthio", "molecule": "CSCNc1cccc(C)c1", "product": "CSC[N-]c1cccc(C)c1", "deprotonation_enthalpy_ev": 15.494}
{"substituent": "carbamoyl", "molecule": "Cc1cccc(NCC(N)=O)c1", "product": "Cc1cccc([N-]CC(N)=O)c1", "deprotonation_enthalpy_ev": 15.405}
{"substituent": "methyl", "molecule": "CCNc1cccc(C)c1", "product": "CC[N-]c1cccc(C)c1", "deprotonation_enthalpy_ev": 15.798}
{"substituent": "cyano", "molecule": "Cc1cccc(NCC#N)c1", "product": "Cc1cccc([N-]CC#N)c1", "deprotonation_enthalpy_ev": 15.224}
{"substituent": "carboxy", "molecule": "Cc1cccc(NCC(=O)O)c1", "product": "Cc1cccc([N-]CC(=O)O)c1", "deprotonation_enthalpy_ev": 14.922}
{"substituent": "cyclopropyl", "molecule": "Cc1cccc(NCC2CC2)c1", "product": "Cc1cccc([N-]CC2CC2)c1", "deprotonation_enthalpy_ev": 15.727}
{"substituent": "amino", "molecule": "Cc1cccc(NCN)c1", "product": "Cc1cccc([N-]CN)c1", "deprotonation_enthalpy_ev": 15.697}
{"substituent": "nitro", "molecule": "Cc1cccc(NC[N+](=O)[O-])c1", "product": "Cc1cccc([N-]C[N+](=O)[O-])c1", "deprotonation_enthalpy_ev": 15.175}
{"substituent": "acetamido", "molecule": "CC(=O)NCNc1cccc(C)c1", "product": "CC(=O)NC[N-]c1cccc(C)c1", "deprotonation_enthalpy_ev": 15.523}
{"substituent": "ethyl", "molecule": "CCCNc1cccc(C)c1", "product": "CCC[N-]c1cccc(C)c1", "deprotonation_enthalpy_ev": 15.756}
{"substituent": "mercapto", "molecule": "Cc1cccc(NCS)c1", "product": "Cc1cccc([N-]CS)c1", "deprotonation_enthalpy_ev": 15.486}
{"substituent": "hydroxy", "molecule": "Cc1cccc(NCO)c1", "product": "Cc1cccc([N-]CO)c1", "deprotonation_enthalpy_ev": 15.616}
{"substituent": "tert-butyl", "molecule": "Cc1cccc(NCC(C)(C)C)c1", "product": "Cc1cccc([N-]CC(C)(C)C)c1", "deprotonation_enthalpy_ev": 15.647}

{"substituent": "isopropyl", "molecule": "CC(C)C(C)CC=O", "product": "CC(C)C(C)[CH-]C=O", "deprotonation_enthalpy_ev": 15.655}
{"substituent": "nitroamino", "molecule": "CC(CC=O)N[N+](=O)[O-]", "product": "CC([CH-]C=O)N[N+](=O)[O-]", "deprotonation_enthalpy_ev": 14.857}
{"substituent": "methoxycarbonyl", "molecule": "COC(=O)C(C)CC=O", "product": "COC(=O)C(C)[CH-]C=O", "deprotonation_enthalpy_ev": 15.540}
{"substituent": "carbamoyl", "molecule": "CC(CC=O)C(N)=O", "product": "CC([CH-]C=O)C(N)=O", "deprotonation_enthalpy_ev": 15.040}
{"substituent": "amino", "molecule": "CC(N)CC=O", "product": "CC(N)[CH-]C=O", "deprotonation_enthalpy_ev": 15.661}
{"substituent": "nitro", "molecule": "CC(CC=O)[N+](=O)[O-]", "product": "CC([CH-]C=O)[N+](=O)[O-]", "deprotonation_enthalpy_ev": 15.082}
{"substituent": "hydroxy", "molecule": "CC(O)CC=O", "product": "CC(O)[CH-]C=O", "deprotonation_enthalpy_ev": 15.404}
{"substituent": "fluoro", "molecule": "CC(F)CC=O", "product": "CC(F)[CH-]C=O", "deprotonation_enthalpy_ev": 15.419}
{"substituent": "aminomethyl", "molecule": "CC(CN)CC=O", "product": "CC([CH-]C=O)CN", "deprotonation_enthalpy_ev": 15.648}
{"substituent": "ethynyl", "molecule": "C#CC(C)CC=O", "product": "C#CC(C)[CH-]C=O", "deprotonation_enthalpy_ev": 15.554}
{"substituent": "formyl", "molecule": "CC(C=O)CC=O", "product": "CC(C=O)[CH-]C=O", "deprotonation_enthalpy_ev": 15.290}
{"substituent": "hydroxymethyl", "molecule": "CC(CO)CC=O", "product": "CC([CH-]C=O)CO", "deprotonation_enthalpy_ev": 15.220}
{"substituent": "methylsulfonyl", "molecule": "CC(CC=O)S(C)(=O)=O", "product": "CC([CH-]C=O)S(C)(=O)=O", "deprotonation_enthalpy_ev": 14.851}
{"substituent": "mercapto", "molecule": "CC(S)CC=O", "product": "CC(S)[CH-]C=O", "deprotonation_enthalpy_ev": 15.364}
{"substituent": "acetyl", "molecule": "CC(=O)C(C)CC=O", "product": "CC(=O)C(C)[CH-]C=O", "deprotonation_enthalpy_ev": 15.312}
{"substituent": "tert-butyl", "molecule": "CC(CC=O)C(C)(C)C", "product": "CC([CH-]C=O)C(C)(C)C", "deprotonation_enthalpy_ev": 15.618}
{"substituent": "hydroperoxy", "molecule": "CC(CC=O)OO", "product": "CC([CH-]C=O)OO", "deprotonation_enthalpy_ev": 15.039}
{"substituent": "vinyl", "molecule": "C=CC(C)CC=O", "product": "C=CC(C)[CH-]C=O", "deprotonation_enthalpy_ev": 15.645}
{"substituent": "cyclopropyl", "molecule": "CC(CC=O)C1CC1", "product": "CC([CH-]C=O)C1CC1", "deprotonation_enthalpy_ev": 15.719}
{"substituent": "phenyl", "molecule": "CC(CC=O)c1ccccc1", "product": "CC([CH-]C=O)c1ccccc1", "deprotonation_enthalpy_ev": 15.533}

Hydration of the carbonyl group with O

{"substituent": "methoxycarbonyl", "molecule": "COC(=O)c1cccc(C(=O)CNC(C)=O)c1", "product": "COC(=O)c1cccc(C(O)(O)CNC(C)=O)c1", "reaction_enthalpy_ev": -0.247}
{"substituent": "ethyl", "molecule": "CCc1cccc(C(=O)CNC(C)=O)c1", "product": "CCc1cccc(C(O)(O)CNC(C)=O)c1", "reaction_enthalpy_ev": -0.218}
{"substituent": "bromo", "molecule": "CC(=O)NCC(=O)c1cccc(Br)c1", "product": "CC(=O)NCC(O)(O)c1cccc(Br)c1", "reaction_enthalpy_ev": -0.274}
{"substituent": "methylthio", "molecule": "CSc1cccc(C(=O)CNC(C)=O)c1", "product": "CSc1cccc(C(O)(O)CNC(C)=O)c1", "reaction_enthalpy_ev": -0.215}
{"substituent": "cyano", "molecule": "CC(=O)NCC(=O)c1cccc(C#N)c1", "product": "CC(=O)NCC(O)(O)c1cccc(C#N)c1", "reaction_enthalpy_ev": -0.311}
{"substituent": "nitro", "molecule": "CC(=O)NCC(=O)c1cccc([N+](=O)[O-])c1", "product": "CC(=O)NCC(O)(O)c1cccc([N+](=O)[O-])c1", "reaction_enthalpy_ev": -0.329}
{"substituent": "H", "molecule": "CC(=O)NCC(=O)c1ccccc1", "product": "CC(=O)NCC(O)(O)c1ccccc1", "reaction_enthalpy_ev": -0.229}
{"substituent": "cyclopropyl", "molecule": "CC(=O)NCC(=O)c1cccc(C2CC2)c1", "product": "CC(=O)NCC(O)(O)c1cccc(C2CC2)c1", "reaction_enthalpy_ev": -0.206}
{"substituent": "carboxy", "molecule": "CC(=O)NCC(=O)c1cccc(C(=O)O)c1", "product": "CC(=O)NCC(O)(O)c1cccc(C(=O)O)c1", "reaction_enthalpy_ev": -0.263}
{"substituent": "methyl", "molecule": "CC(=O)NCC(=O)c1cccc(C)c1", "product": "CC(=O)NCC(O)(O)c1cccc(C)c1", "reaction_enthalpy_ev": -0.219}
{"substituent": "acetamido", "molecule": "CC(=O)NCC(=O)c1cccc(NC(C)=O)c1", "product": "CC(=O)NCC(O)(O)c1cccc(NC(C)=O)c1", "reaction_enthalpy_ev": -0.237}
{"substituent": "isopropyl", "molecule": "CC(=O)NCC(=O)c1cccc(C(C)C)c1", "product": "CC(=O)NCC(O)(O)c1cccc(C(C)C)c1", "reaction_enthalpy_ev": -0.216}
{"substituent": "trifluoromethyl", "molecule": "CC(=O)NCC(=O)c1cccc(C(F)(F)F)c1", "product": "CC(=O)NCC(O)(O)c1cccc(C(F)(F)F)c1", "reaction_enthalpy_ev": -0.297}
{"substituent": "hydroxy", "molecule": "CC(=O)NCC(=O)c1cccc(O)c1", "product": "CC(=O)NCC(O)(O)c1cccc(O)c1", "reaction_enthalpy_ev": -0.220}
{"substituent": "vinyl", "molecule": "C=Cc1cccc(C(=O)CNC(C)=O)c1", "product": "C=Cc1cccc(C(O)(O)CNC(C)=O)c1", "reaction_enthalpy_ev": -0.237}
{"substituent": "fluoro", "molecule": "CC(=O)NCC(=O)c1cccc(F)c1", "product": "CC(=O)NCC(O)(O)c1cccc(F)c1", "reaction_enthalpy_ev": -0.260}
{"substituent": "acetoxy", "molecule": "CC(=O)NCC(=O)c1cccc(OC(C)=O)c1", "product": "CC(=O)NCC(O)(O)c1cccc(OC(C)=O)c1", "reaction_enthalpy_ev": -0.248}
{"substituent": "hydroxymethyl", "molecule": "CC(=O)NCC(=O)c1cccc(CO)c1", "product": "CC(=O)NCC(O)(O)c1cccc(CO)c1", "reaction_enthalpy_ev": -0.231}
{"substituent": "tert-butyl", "molecule": "CC(=O)NCC(=O)c1cccc(C(C)(C)C)c1", "product": "CC(=O)NCC(O)(O)c1cccc(C(C)(C)C)c1", "reaction_enthalpy_ev": -0.232}
{"substituent": "aminomethyl", "molecule": "CC(=O)NCC(=O)c1cccc(CN)c1", "product": "CC(=O)NCC(O)(O)c1cccc(CN)c1", "reaction_enthalpy_ev": -0.230}